Computed reaction energies (gas phase, 298.15 K, from a machine-learned potential, ±0.8 kcal/mol)

reaction	type	heat of reaction (kcal/mol)	Gibbs energy of reaction (kcal/mol)
CN(C)CNCC#N + C (methane) -> CC#N (acetonitrile) + CNCN(C)C	exchange of groups with methane	1.4	0.1
CC(C)c1ccc2cccc(O)c2c1 + ClCl (chlorine) -> CC(CCl)c1ccc2cccc(O)c2c1 + Cl (hydrogen chloride)	chlorination of a saturated carbon	-28.8	-28.3
CSc1nc2ccc(CN)cc2[nH]1 + ClCl (chlorine) -> CSc1nc2ccc(C(N)Cl)cc2[nH]1 + Cl (hydrogen chloride)	chlorination of a saturated carbon	-34.2	-33.0